Enthalpies of isomers (computed, gas phase, 298.15 K):

C8H10O4 (±0.9 kJ/mol):

isomer: ΔH relative to the lowest isomer listed (kJ/mol)
COC(=O)[C@@H]1CC[C@H](C=O)C1=O: 0
COC(=O)[C@@H]1CC[C@@H](C=O)C1=O: 0

C11H14N4S (±3 kJ/mol):

c1cc2c([nH]1)N(CCCc1cnns1)CC2: 243
c1nc(/N=N/C2CCCC2)nc2c1CCS2: 189
CC(C)(C)c1cccc(Sc2nnn[nH]2)c1: 187
CC(C)(C)c1nsc(Nc2ccccn2)n1: 0

C12H15NO (±3 kJ/mol):

CN(C)CC=C=COc1ccccc1: 233
COc1ccc(C=C=CN(C)C)cc1: 198
COCCC=C=Cc1ccc(N)cc1: 151
CC/C=C/C(=O)Cc1ccc(N)cc1: 0

C15H24F3NO3S (±1.4 kJ/mol):

FC(F)(F)O[C@@H]1CC[C@@H]2OCNCC[C@@]23SCCCC[C@@H]3CO1: 12
FC(F)(F)O[C@@H]1CC[C@@H]2OCNCC[C@]23SCCCC[C@@H]3CO1: 5
FC(F)(F)O[C@@H]1CC[C@H]2OCNCC[C@@]23SCCCC[C@@H]3CO1: 4
FC(F)(F)O[C@@H]1CC[C@@H]2OCNCC[C@@]23SCCCC[C@H]3CO1: 0

C7H14O3 (±0.8 kJ/mol):

COC/C=C(/O)CCCO: 12
COC/C=C(\O)CCCO: 0

C8H11ClO2 (±0.9 kJ/mol):

O=C(/C=C(/O)CCl)CC1CC1: 32
O=C(/C=C(\O)CCl)CC1CC1: 0

C3H6N2O3 (±0.8 kJ/mol):

O=[N+]([O-])[C@@H]1N[C@@H]1CO: 21
O=[N+]([O-])[C@@H]1N[C@H]1CO: 0

C12H21N (±1 kJ/mol):

CN(/C=C\C1CCC1)CC1CCC1: 16
CN(/C=C/C1CCC1)CC1CCC1: 0